Relaxed molecules: calculated positions (Å); atoms in no particular order

atom,x (Å),y (Å),z (Å)
H1,0.592,-1.620,1.195
H2,2.435,-0.655,-2.166
C3,0.239,0.564,2.838
O4,0.527,-1.247,-2.066
C5,1.487,-0.307,-2.569
H6,-0.798,-1.906,2.252
C7,-0.446,-1.351,1.381
C8,1.759,1.351,-0.927
O9,1.214,0.991,-2.185
H10,0.132,1.631,3.037
C11,-0.555,-1.438,-2.832
C12,-0.127,0.919,0.395
H13,-0.734,0.643,-0.470
H14,-1.035,-1.663,0.518
F15,-0.247,-1.947,-4.032
F16,-1.240,-0.315,-3.062
H17,-2.437,-0.034,2.724
H18,-2.182,1.568,2.032
H19,-0.236,1.997,0.564
C20,-2.055,0.499,1.854
F21,-1.353,-2.293,-2.215
C22,-0.586,0.149,1.624
H23,-0.093,0.021,3.724
H24,2.834,1.164,-0.927
H25,1.296,0.349,2.681
O26,1.243,0.630,0.132
H27,-2.664,0.220,0.994
H28,1.483,-0.341,-3.656
H29,1.546,2.418,-0.836

Bonds of each atom but hydrogen, with their lengths:
C3: H10 1.091, C22 1.525, H23 1.091, H25 1.090
O4: C5 1.435, C11 1.339
C5: H2 1.087, O4 1.435, O9 1.381, H28 1.088
C7: H1 1.088, H6 1.091, H14 1.090, C22 1.526
C8: O9 1.417, H24 1.091, O26 1.381, H29 1.092
O9: C5 1.381, C8 1.417
C11: O4 1.339, F15 1.339, F16 1.335, F21 1.322
C12: H13 1.092, H19 1.097, C22 1.521, O26 1.425
F15: C11 1.339
F16: C11 1.335
C20: H17 1.089, H18 1.091, C22 1.528, H27 1.090
F21: C11 1.322
C22: C3 1.525, C7 1.526, C12 1.521, C20 1.528
O26: C8 1.381, C12 1.425

SMILES: CC(C)(C)COCOCOC(F)(F)F

Atoms in the order of the SMILES: C20, C22, C7, C3, C12, O26, C8, O9, C5, O4, C11, F21, F15, F16

---

atom,x (Å),y (Å),z (Å)
C1,0.940,1.039,0.216
C2,1.558,-0.257,-0.294
H3,-2.340,-0.064,0.151
O4,-1.023,2.639,1.666
C5,-0.549,1.118,-0.122
N6,-1.857,3.161,-0.363
H7,-1.228,-0.083,1.510
H8,-1.185,-2.265,0.309
H9,2.508,-2.801,-0.019
H10,1.042,1.106,1.300
H11,-2.316,3.971,0.012
C12,-1.283,-0.112,0.420
H13,-0.666,1.145,-1.211
H14,0.922,-1.489,1.340
C15,-0.661,-1.401,-0.100
H16,1.463,1.899,-0.208
C17,0.821,-1.478,0.250
H18,-1.988,2.920,-1.325
C19,-1.151,2.368,0.486
H20,1.516,-0.276,-1.389
H21,1.355,-2.790,-1.374
H22,2.614,-0.297,-0.017
H23,-0.768,-1.447,-1.189
C24,1.453,-2.739,-0.287
F25,0.824,-3.862,0.238

Bonds of each atom but hydrogen, with their lengths:
C1: C2 1.524, C5 1.529, H10 1.091, H16 1.092
C2: C1 1.524, C17 1.526, H20 1.096, H22 1.092
O4: C19 1.217
C5: C1 1.529, C12 1.531, H13 1.096, C19 1.515
N6: H11 1.004, H18 1.000, C19 1.359
C12: H3 1.092, C5 1.531, H7 1.092, C15 1.523
C15: H8 1.090, C12 1.523, C17 1.525, H23 1.095
C17: C2 1.526, H14 1.095, C15 1.525, C24 1.509
C19: O4 1.217, C5 1.515, N6 1.359
C24: H9 1.090, C17 1.509, H21 1.093, F25 1.390
F25: C24 1.390

Double bond: O4=C19

SMILES: NC(=O)[C@H]1CC[C@H](CF)CC1

Atoms in the order of the SMILES: N6, C19, O4, C5, C1, C2, C17, C24, F25, C15, C12

---

atom,x (Å),y (Å),z (Å)
H1,2.812,0.111,1.458
Cl2,0.854,-0.125,2.721
C3,-2.041,-0.735,-0.910
H4,-0.496,1.444,-0.934
H5,1.850,0.837,-0.693
C6,-3.214,-0.765,-1.181
C7,-0.636,-0.656,-0.560
H8,-0.843,0.994,0.729
H9,-4.247,-0.803,-1.424
H10,-0.408,-1.380,0.218
C11,-0.228,0.749,-0.139
C12,1.784,-0.110,1.190
Br13,0.435,-1.264,-2.098
C14,1.245,0.913,0.212
H15,1.738,-1.119,0.790
H16,1.393,1.913,0.619

Bonds of each atom but hydrogen, with their lengths:
Cl2: C12 1.791
C3: C6 1.204, C7 1.450
C6: C3 1.204, H9 1.062
C7: C3 1.450, H10 1.087, C11 1.522, Br13 1.970
C11: H4 1.089, C7 1.522, H8 1.092, C14 1.523
C12: H1 1.085, Cl2 1.791, C14 1.514, H15 1.086
Br13: C7 1.970
C14: H5 1.091, C11 1.523, C12 1.514, H16 1.090

Triple bond: C3#C6

SMILES: C#C[C@@H](Br)CCCCl

Atoms in the order of the SMILES: C6, C3, C7, Br13, C11, C14, C12, Cl2

---

atom,x (Å),y (Å),z (Å)
H1,0.171,0.027,2.282
H2,-0.760,3.757,-1.642
C3,-0.982,3.484,-0.611
C4,-0.067,-0.178,-1.081
C5,0.340,-2.674,1.627
H6,-0.579,1.446,-2.378
C7,0.524,-2.022,0.477
H8,-2.053,3.619,-0.455
H9,1.491,-3.777,-0.293
H10,-0.463,4.181,0.046
C11,-0.576,2.067,-0.328
F12,-0.251,-2.134,2.708
C13,-0.351,1.634,0.980
C14,0.138,-0.619,0.229
C15,-0.004,0.321,1.260
H16,0.048,-0.865,-1.907
H17,-0.444,2.340,1.796
H18,0.446,-2.971,-1.456
C19,-0.423,1.138,-1.352
H20,2.009,-2.269,-1.055
H21,0.633,-3.699,1.797
C22,1.154,-2.804,-0.643

Bonds of each atom but hydrogen, with their lengths:
C3: H2 1.089, H8 1.091, H10 1.089, C11 1.501
C4: C14 1.397, H16 1.080, C19 1.390
C5: C7 1.335, F12 1.345, H21 1.080
C7: C5 1.335, C14 1.476, C22 1.504
C11: C3 1.501, C13 1.396, C19 1.391
F12: C5 1.345
C13: C11 1.396, C15 1.387, H17 1.083
C14: C4 1.397, C7 1.476, C15 1.402
C15: H1 1.078, C13 1.387, C14 1.402
C19: C4 1.390, H6 1.083, C11 1.391
C22: C7 1.504, H9 1.088, H18 1.091, H20 1.089

Double bond: C5=C7
Aromatic bonds: C4:C14, C4:C19, C11:C13, C11:C19, C13:C15, C14:C15

SMILES: C/C(=C/F)c1ccc(C)cc1

Atoms in the order of the SMILES: C22, C7, C5, F12, C14, C15, C13, C11, C3, C19, C4

---

atom,x (Å),y (Å),z (Å)
Br1,-2.610,2.375,1.620
H2,1.547,-1.167,1.240
C3,0.808,0.127,-2.593
C4,-0.234,-0.738,-2.640
C5,1.350,0.019,-1.273
H6,-0.936,-1.007,-3.406
C7,-0.273,0.117,2.287
O8,-0.376,-1.382,-1.452
H9,0.624,0.019,2.899
O10,-0.505,-1.029,1.535
H11,-1.482,0.744,0.127
H12,2.176,0.565,-0.852
O13,-0.037,1.268,1.502
H14,-1.161,0.257,2.902
C15,0.597,-0.906,-0.625
C16,-1.072,1.599,0.656
C17,0.611,-1.455,0.754
H18,-0.730,2.376,-0.013
H19,1.148,0.759,-3.393
H20,0.550,-2.541,0.720

Bonds of each atom but hydrogen, with their lengths:
Br1: C16 1.974
C3: C4 1.355, C5 1.431, H19 1.075
C4: C3 1.355, H6 1.073, O8 1.359
C5: C3 1.431, H12 1.076, C15 1.357
C7: H9 1.090, O10 1.390, O13 1.413, H14 1.089
O8: C4 1.359, C15 1.363
O10: C7 1.390, C17 1.427
O13: C7 1.413, C16 1.377
C15: C5 1.357, O8 1.363, C17 1.484
C16: Br1 1.974, H11 1.086, O13 1.377, H18 1.081
C17: H2 1.093, O10 1.427, C15 1.484, H20 1.088

Aromatic bonds: C3:C4, C3:C5, C4:O8, C5:C15, O8:C15

SMILES: BrCOCOCc1ccco1

Atoms in the order of the SMILES: Br1, C16, O13, C7, O10, C17, C15, C5, C3, C4, O8

---

atom,x (Å),y (Å),z (Å)
H1,-2.445,-0.893,-1.095
H2,-2.014,3.533,-0.231
H3,-1.897,2.344,1.105
C4,1.507,-0.795,1.210
H5,-3.461,-0.049,0.111
H6,3.054,0.824,-0.393
O7,-1.409,0.059,1.859
O8,-2.775,1.565,-2.194
C9,-2.455,-0.170,-0.284
C10,-1.484,-0.524,0.810
H11,2.028,-0.747,2.164
C12,3.224,-0.212,-0.648
S13,-1.956,1.378,-1.036
H14,1.194,-0.389,-1.514
O15,0.392,-2.795,1.985
C16,0.400,-1.796,1.347
H17,-3.463,2.617,0.269
C18,-2.383,2.590,0.166
H19,4.238,-0.455,-0.928
H20,2.352,-1.689,-2.065
H21,1.095,0.184,0.972
O22,-0.526,1.339,-1.156
C23,2.441,-1.245,0.108
H24,2.939,-2.185,0.302
C25,2.100,-0.945,-1.324
O26,-0.695,-1.545,0.456

Bonds of each atom but hydrogen, with their lengths:
C4: H11 1.088, C16 1.499, H21 1.088, C23 1.513
O7: C10 1.202
O8: S13 1.431
C9: H1 1.087, H5 1.088, C10 1.505, S13 1.792
C10: O7 1.202, C9 1.505, O26 1.338
C12: H6 1.080, H19 1.080, C23 1.501, C25 1.503
S13: O8 1.431, C9 1.792, C18 1.760, O22 1.436
O15: C16 1.185
C16: C4 1.499, O15 1.185, O26 1.434
C18: H2 1.088, H3 1.086, S13 1.760, H17 1.085
O22: S13 1.436
C23: C4 1.513, C12 1.501, H24 1.081, C25 1.502
C25: C12 1.503, H14 1.080, H20 1.080, C23 1.502
O26: C10 1.338, C16 1.434

Double bonds: O7=C10, O8=S13, S13=O22, O15=C16

SMILES: CS(=O)(=O)CC(=O)OC(=O)CC1CC1

Atoms in the order of the SMILES: C18, S13, O8, O22, C9, C10, O7, O26, C16, O15, C4, C23, C12, C25